## Conformers of FC(F)(F)C1CCN(S)CC1 (calculated, gas phase, atoms numbered as in the SMILES, hydrogens last, from a machine-learned potential, ±0.4 kJ/mol)

conformer: shape | energy above the lowest (kJ/mol)
- 1: F1-C2-C5-C6 178°; C7-N8-S9-H17 67°; C2 on C5 equatorial; S9 on N8 axial | 0.0
- 2: F1-C2-C5-C6 -58°; C7-N8-S9-H17 -64°; C2 on C5 axial; S9 on N8 equatorial | 2.0
- 3: F1-C2-C5-C6 -62°; C7-N8-S9-H17 117°; C2 on C5 equatorial; S9 on N8 equatorial | 3.6
- 4: F1-C2-C5-C6 178°; C7-N8-S9-H17 -117°; C2 on C5 equatorial; S9 on N8 axial | 6.6
- 5: F1-C2-C5-C6 -57°; C7-N8-S9-H17 118°; C2 on C5 axial; S9 on N8 equatorial | 13.3